Electron affinities of radicals, calculated (gas phase, 298.15 K, machine-learned potential, ±0.02 eV)

radical: anion, electron affinity (eV)
- [C]#Cc1cccc(C=CC)c1: [C-]#Cc1cccc(C=CC)c1, 3.194